Relaxed molecules: computed positions (bohr); atoms in no particular order

F1: at (3.286, -2.296, 4.776)
O2: at (-0.044, -3.124, -0.090)
H3: at (-2.295, 0.272, 3.744)
C4: at (-0.191, -0.944, 0.581)
C5: at (-0.314, -0.131, 3.310)
H6: at (-0.106, -3.980, 4.633)
H7: at (1.067, 3.691, -5.600)
N8: at (-0.248, 2.355, -5.983)
H9: at (-1.935, 3.239, -5.824)
C10: at (0.686, -2.134, 5.070)
H11: at (1.721, -0.651, -4.334)
O12: at (-0.691, 3.313, -0.767)
H13: at (-1.513, -1.096, -4.530)
C14: at (-0.349, 1.148, -1.422)
H15: at (0.696, 1.644, 3.555)
H16: at (0.307, -1.648, 7.032)
C17: at (-0.080, 0.339, -4.150)

SMILES: NCC(=O)C(=O)CCF

H1: at (-0.383, 5.975, -3.533)
H2: at (-4.104, 0.971, -0.031)
H3: at (-0.560, -2.691, 4.969)
H4: at (2.367, -2.778, -4.079)
C5: at (-0.911, 4.095, -2.894)
H6: at (0.748, -4.202, 2.264)
H7: at (2.746, -3.210, 4.773)
H8: at (-3.479, -1.792, 1.705)
S9: at (0.828, 3.554, -0.020)
H10: at (-2.940, 4.053, -2.581)
C11: at (1.059, -2.754, 3.697)
C12: at (-0.166, 0.297, 0.640)
H13: at (-0.396, 2.720, -4.330)
O14: at (1.520, -0.359, 2.576)
H15: at (-3.170, 1.226, 3.176)
O16: at (0.056, -1.297, -1.455)
H17: at (3.752, -2.559, -1.023)
C18: at (2.550, -1.614, -2.400)
H19: at (3.397, 0.202, -2.880)
C20: at (-2.913, 0.167, 1.435)

SMILES: COC(C)(OC)SC

C1: at (-4.909, -0.231, -8.059)
C2: at (3.867, -0.529, 2.531)
C3: at (-2.380, -0.874, -8.337)
C4: at (-1.691, -0.294, -3.855)
H5: at (1.189, -1.409, -6.491)
H6: at (-1.508, 1.372, 5.437)
H7: at (4.599, -1.067, 0.705)
C8: at (-0.780, -0.909, -6.261)
C9: at (5.484, -0.540, 4.586)
O10: at (8.428, -0.548, 8.769)
H11: at (1.392, 1.376, 9.139)
O12: at (-8.284, 1.023, -5.258)
H13: at (-1.660, -1.349, -10.189)
H14: at (-2.373, 0.755, 1.190)
H15: at (1.988, -0.884, -2.229)
O16: at (5.405, 0.858, 11.144)
C17: at (4.545, 0.154, 6.936)
N18: at (6.254, 0.154, 9.113)
H19: at (-6.162, -0.198, -9.677)
H20: at (7.442, -1.068, 4.402)
C21: at (2.047, 0.849, 7.281)
C22: at (-5.823, 0.377, -5.666)
C23: at (0.077, -0.344, -1.729)
C24: at (1.322, 0.162, 2.797)
C25: at (-0.463, 0.208, 0.688)
C26: at (0.452, 0.840, 5.202)
C27: at (-4.238, 0.348, -3.581)
H28: at (-9.188, 0.935, -6.827)
H29: at (-5.035, 0.831, -1.764)

SMILES: O=[N+]([O-])c1ccc(/C=C/c2cccc(O)c2)cc1

O1: at (3.126, 5.569, -3.599)
O2: at (-0.304, -3.971, -0.593)
H3: at (3.268, -5.421, 0.120)
H4: at (-8.182, -0.433, -1.516)
H5: at (-6.940, 1.036, 1.401)
C6: at (1.331, -6.070, -0.088)
O7: at (0.758, -2.406, 3.206)
H8: at (5.500, 4.859, 2.109)
C9: at (2.241, 2.914, 0.926)
C10: at (-1.971, 0.023, 0.531)
S11: at (-0.016, 2.219, -1.331)
C12: at (4.539, 5.851, -1.799)
C13: at (4.181, 4.533, 0.583)
H14: at (-2.521, 0.966, 2.274)
H15: at (1.152, -7.305, -1.712)
H16: at (2.030, 1.931, 2.709)
H17: at (-3.900, -1.601, -2.782)
C18: at (-0.377, -2.235, 1.234)
C19: at (-6.578, 0.033, -0.343)
C20: at (-4.242, -0.602, -1.030)
H21: at (6.163, 7.145, -1.930)
H22: at (0.747, -7.031, 1.629)

SMILES: C=C[C@H](S/C=C\C=O)C(=O)OC